Computed bonds broken and formed (gas phase, 298.15 K, bond dissociation enthalpies in kcal/mol, ±0.5 kcal/mol)

COc1cc(OC(C)=O)ccn1 + [H][H] (hydrogen) → CC=O (acetaldehyde) + COc1cc(O)ccn1
Broken: C-O in COc1cc(OC(C)=O)ccn1 82.2, H-H in [H][H] (hydrogen) 104.1
Formed: C-H in CC=O (acetaldehyde) 89.1, O-H in COc1cc(O)ccn1 95.3
ΔH = 186.3 - 184.4 = 1.9 kcal/mol

C#Cc1cc(C2CC2)ccn1 + O (water) → OC1CC1 (hydroxycyclopropane) + C#Cc1ccccn1 (2-ethynylpyridine)
Broken: C-C in C#Cc1cc(C2CC2)ccn1 113.5, O-H in O (water) 118.6
Formed: C-O in OC1CC1 (hydroxycyclopropane) 102.7, C-H in C#Cc1ccccn1 (2-ethynylpyridine) 112.3
ΔH = 232.1 - 215.0 = 17.1 kcal/mol